A distorted molecule: calculated positions (Å) and forces (eV/Å, ±0.009); atoms in the order of the SMILES, hydrogens last

**C=CC/C=C/B(O)O**

Energy above the relaxed shape: 9.131 eV

17
positions, forces
C 0.485 -2.099 2.341 -1.529 -0.898 -0.105
C 1.125 -1.118 1.629 -11.506 -2.979 5.053
C 0.270 0.009 1.401 5.840 6.044 -2.120
C 0.219 0.602 -0.129 32.374 -12.127 17.417
C -0.702 0.925 -0.553 -25.660 9.769 -17.893
B -0.560 1.071 -2.239 -4.218 0.010 1.542
O -1.958 0.975 -2.981 12.951 -0.368 -5.631
O 0.669 1.152 -2.853 -3.333 -0.073 -1.187
H -0.692 -2.042 2.632 3.035 0.457 -0.862
H 0.816 -3.119 2.592 0.560 0.785 -0.152
H 1.962 -1.004 1.291 9.479 0.130 -3.369
H 0.978 1.009 2.075 -1.744 -2.271 -1.943
H -0.592 0.176 1.849 -4.175 -0.354 1.996
H 1.460 0.467 -0.418 -3.713 0.864 -0.336
H -1.600 0.771 -0.044 -1.686 0.328 0.317
H -2.617 1.030 -2.478 -8.024 0.694 6.784
H 0.298 1.193 -3.776 1.350 -0.010 0.488